**Conformers of C=CCNC(=O)CS(C)(=O)=O, computed (gas phase, atoms numbered as in the SMILES, hydrogens last, machine-learned potential, ±0.4 kJ/mol)**

conformer,shape,relative energy (kJ/mol)
1,C1-C2-C3-N4 4°; C2-C3-N4-C5 102°; C3-N4-C5-O6 6°; N4-C5-C7-S8 68°; C5-C7-S8-C9 55°; hydrogen bond N4-H···O11 2.28 Å,0.00
2,C1-C2-C3-N4 120°; C2-C3-N4-C5 128°; C3-N4-C5-O6 -2°; N4-C5-C7-S8 -57°; C5-C7-S8-C9 -55°; hydrogen bond N4-H···O11 2.14 Å,4.20
3,C1-C2-C3-N4 5°; C2-C3-N4-C5 -112°; C3-N4-C5-O6 0°; N4-C5-C7-S8 51°; C5-C7-S8-C9 56°; hydrogen bond N4-H···O11 2.08 Å,4.69
4,C1-C2-C3-N4 123°; C2-C3-N4-C5 99°; C3-N4-C5-O6 9°; N4-C5-C7-S8 87°; C5-C7-S8-C9 63°,5.31
5,C1-C2-C3-N4 -5°; C2-C3-N4-C5 97°; C3-N4-C5-O6 7°; N4-C5-C7-S8 47°; C5-C7-S8-C9 177°; hydrogen bond N4-H···O10 2.09 Å,7.31